## Tautomeric equilibria, calculated (gas phase, 298.15 K, ±0.3 to 0.7 kcal/mol)

tautomer A,tautomer B,ΔH (A to B) (kcal/mol),ΔG (A to B) (kcal/mol),B at equilibrium (%)
NC1CC(=O)N(N)C1,NC1C=C(O)N(N)C1,22.5,23.3,<1
O=C(O)CC(O)C(O)F,OC(O)=CC(O)C(O)F,24.5,24.5,<1
COC(=O)c1ccc2c(F)c[nH]c2c1,COC(=O)C1C=CC2=C(F)C=NC2=C1,33.8,33.6,<1
COC(=O)c1ccc2c(F)c[nH]c2c1,COC(O)=c1ccc2c(c1)N=CC=2F,41.8,41.6,<1
O=CCOB(O)O,OC=COB(O)O,4.7,5.1,<1
c1cc2n[nH]cc2nn1,c1cc2nncc-2n[nH]1,7.4,7.3,<1
c1cc2n[nH]cc2nn1,c1cc2nncc-2[nH]n1,9.8,9.7,<1
c1cc2n[nH]cc2nn1,c1cc2[nH]ncc2nn1,-4.5,-4.6,>99
CC(=O)CNS(=O)(=O)c1cccc(F)c1,CC(O)=CNS(=O)(=O)c1cccc(F)c1,6.8,7.4,<1
CC(=O)CNS(=O)(=O)c1cccc(F)c1,C=C(O)CNS(=O)(=O)c1cccc(F)c1,11.8,12.5,<1
COC(=O)CC=CC(=O)CC(C)C,COC(=O)C=CC=C(O)CC(C)C,3.8,4.0,<1
COC(=O)CC=CC(=O)CC(C)C,COC(O)=CC=CC(=O)CC(C)C,17.9,18.3,<1
COC(=O)CC=CC(=O)CC(C)C,COC(O)=CC=CC(O)=CC(C)C,28.8,28.7,<1
COC(=O)CC=CC(=O)CC(C)C,COC(=O)C=CCC(O)=CC(C)C,11.0,11.0,<1
C=C(C)CC(C#N)=NO,C=C(C)CC(C#N)N=O,17.9,17.5,<1
COC(=O)c1cc(C)nc(N)c1,C=C1C=C(C(=O)OC)C=C(N)N1,25.6,25.8,<1
COC(=O)c1cc(C)nc(N)c1,C=C1C=C(C(=O)OC)CC(N)=N1,20.9,21.1,<1
COC(=O)c1cc(C)nc(N)c1,COC(=O)C1=CC(C)=NC(=N)C1,26.4,26.3,<1
COC(=O)c1cc(C)nc(N)c1,COC(=O)c1cc(C)[nH]c(=N)c1,13.2,13.4,<1
O=Cc1cccc(S(=O)(=O)NC[N+](=O)[O-])c1,O=Cc1cccc(S(=O)(=O)NC=[N+]([O-])O)c1,11.9,11.5,<1
CC(=O)OCCC=O,C=C(O)OCCC=O,25.6,27.2,<1
CC(=O)OCCC=O,CC(=O)OCC=CO,3.4,4.6,<1
CC(=O)OCCC=O,C=C(O)OCC=CO,34.0,35.1,<1
CSCC(=O)CCl,CSCC(O)=CCl,7.3,7.6,<1
CSCC(=O)CCl,CSC=C(O)CCl,6.0,6.1,<1